Computed positions (Å) and forces (eV/Å, ±0.009), one bond to hydrogen stretched or pressed. Atoms in the order of the SMILES, hydrogens last

| molecule | bond | relaxed length (Å) | length (Å) | force on H, away from its neighbour (eV/Å) | energy above the relaxed shape (eV) |
| --- | --- | --- | --- | --- | --- |
| C=CC/C(=C/CC)C1CC1 | C8–H22 | 1.083 | 1.192 | -2.699 | 0.163 |
| C=C[C@H](O/C=C\C(C)C)C1CCC1 | C2–H16 | 1.085 | 1.194 | -2.723 | 0.164 |
| N#CC[C@H](O)CC1CCC1 | C8–H18 | 1.088 | 1.306 | -3.927 | 0.527 |
| CCCC(OC)(OC)c1ccc(Cl)cc1 | C1–H18 | 1.089 | 1.002 | 3.718 | 0.150 |
| C=C[C@H](CC#N)S/C=C\c1ccc(OC)cc1 | C8–H24 | 1.081 | 1.406 | -4.639 | 1.024 |

# C=CC/C(=C/CC)C1CC1

Positions:
C1 -0.175 -2.867 -2.403
C2 0.549 -1.792 -2.099
C3 -0.025 -0.428 -1.840
C4 0.208 0.009 -0.413
C5 1.007 1.048 -0.138
C6 1.397 1.564 1.212
C7 0.890 2.985 1.450
C8 -0.454 -0.835 0.625
C9 -1.956 -0.959 0.620
C10 -1.263 -0.234 1.741
H11 0.287 -3.831 -2.566
H12 -1.251 -2.808 -2.498
H13 1.626 -1.883 -2.000
H14 -1.096 -0.454 -2.052
H15 0.434 0.298 -2.515
H16 1.426 1.590 -0.982
H17 1.033 0.898 1.991
H18 2.488 1.564 1.280
H19 1.222 3.366 2.415
H20 -0.199 3.015 1.427
H21 1.254 3.661 0.677
H22 0.122 -1.844 0.891
H23 -2.499 -0.355 -0.091
H24 -2.387 -1.928 0.822
H25 -1.359 0.840 1.762
H26 -1.224 -0.709 2.709

Forces:
C1 -0.013 -0.050 -0.013
C2 0.014 0.048 0.006
C3 0.036 -0.037 0.002
C4 -0.009 -0.146 0.022
C5 0.025 0.041 0.034
C6 -0.001 -0.002 0.002
C7 -0.002 0.003 0.011
C8 1.183 -2.068 0.569
C9 0.061 -0.082 0.030
C10 0.046 -0.078 -0.002
H11 -0.006 0.018 -0.002
H12 0.002 0.002 0.002
H13 -0.005 0.002 0.002
H14 -0.025 0.005 -0.006
H15 -0.004 0.002 0.004
H16 -0.001 0.010 -0.009
H17 0.003 -0.002 0.000
H18 0.000 -0.005 -0.003
H19 -0.001 -0.006 -0.009
H20 -0.004 0.000 0.001
H21 0.002 0.003 -0.004
H22 -1.301 2.284 -0.613
H23 -0.002 0.008 -0.023
H24 -0.009 0.018 -0.002
H25 0.014 0.021 0.000
H26 -0.010 0.009 0.001

# C=C[C@H](O/C=C\C(C)C)C1CCC1

Positions:
C1 2.562 -1.095 0.829
C2 1.891 -0.631 1.879
C3 0.489 -0.098 1.827
O4 -0.111 -0.306 0.556
C5 -0.560 -1.573 0.328
C6 -0.916 -1.986 -0.887
C7 -0.835 -1.163 -2.138
C8 -2.233 -0.861 -2.675
C9 0.001 -1.882 -3.195
C10 0.465 1.393 2.107
C11 -0.874 2.154 1.998
C12 -0.093 3.337 1.385
C13 1.053 2.355 1.051
H14 3.580 -1.442 0.930
H15 2.105 -1.144 -0.150
H16 2.412 -0.588 2.952
H17 -0.120 -0.604 2.589
H18 -0.626 -2.211 1.202
H19 -1.302 -2.996 -0.968
H20 -0.348 -0.219 -1.889
H21 -2.177 -0.270 -3.590
H22 -2.761 -1.787 -2.905
H23 -2.821 -0.310 -1.943
H24 1.012 -2.070 -2.838
H25 0.062 -1.291 -4.110
H26 -0.451 -2.844 -3.447
H27 0.927 1.570 3.080
H28 -1.518 1.680 1.258
H29 -1.435 2.328 2.914
H30 -0.554 3.874 0.560
H31 0.208 4.051 2.150
H32 0.936 1.936 0.052
H33 2.077 2.693 1.184

Forces:
C1 0.102 -0.032 0.067
C2 1.085 0.088 2.259
C3 0.003 0.060 0.110
O4 0.032 0.001 0.005
C5 -0.007 -0.026 0.015
C6 -0.010 -0.002 -0.048
C7 0.015 -0.016 0.021
C8 -0.008 0.003 0.015
C9 -0.031 -0.036 -0.016
C10 0.004 -0.021 0.004
C11 -0.031 -0.008 0.007
C12 -0.003 0.026 -0.001
C13 0.009 0.001 -0.025
H14 -0.009 0.005 -0.009
H15 -0.018 0.011 0.025
H16 -1.196 -0.093 -2.445
H17 0.002 -0.007 -0.003
H18 0.003 0.009 -0.005
H19 0.005 0.009 0.010
H20 0.003 0.015 0.002
H21 -0.002 0.005 -0.002
H22 -0.003 -0.004 -0.004
H23 0.002 -0.006 -0.008
H24 0.009 0.001 0.004
H25 0.004 -0.002 0.006
H26 0.014 0.031 0.006
H27 0.003 -0.006 0.002
H28 0.004 0.006 0.004
H29 0.012 -0.001 -0.012
H30 0.001 -0.010 0.007
H31 0.002 -0.002 -0.001
H32 0.004 0.003 0.009
H33 -0.001 -0.001 0.004

# N#CC[C@H](O)CC1CCC1

Positions:
N1 2.324 2.452 -3.467
C2 2.201 1.512 -2.805
C3 1.985 0.379 -1.908
C4 0.891 0.705 -0.885
O5 1.248 1.841 -0.119
C6 0.696 -0.448 0.077
C7 -0.459 -0.221 1.028
C8 -0.926 -1.392 1.920
C9 -2.378 -0.911 1.707
C10 -1.892 -0.157 0.451
H11 2.916 0.160 -1.386
H12 1.704 -0.494 -2.498
H13 -0.044 0.893 -1.423
H14 1.288 2.606 -0.700
H15 1.625 -0.595 0.635
H16 0.513 -1.359 -0.501
H17 -0.267 0.662 1.639
H18 -0.467 -1.457 3.141
H19 -0.753 -2.348 1.423
H20 -2.680 -0.216 2.489
H21 -3.151 -1.664 1.582
H22 -1.977 -0.784 -0.440
H23 -2.318 0.822 0.239

Forces:
N1 0.004 0.046 -0.027
C2 -0.011 -0.056 0.037
C3 0.001 0.003 -0.012
C4 0.007 0.013 0.002
O5 -0.008 -0.002 -0.010
C6 0.017 -0.025 0.022
C7 0.123 0.045 0.121
C8 1.142 -0.021 3.196
C9 -0.016 0.009 0.167
C10 0.034 -0.103 0.000
H11 0.003 -0.002 0.008
H12 0.005 0.004 -0.003
H13 -0.006 0.004 -0.004
H14 0.000 -0.007 0.008
H15 -0.010 0.004 0.001
H16 -0.008 0.002 -0.003
H17 -0.015 -0.008 -0.029
H18 -1.356 0.129 -3.684
H19 0.077 -0.027 0.185
H20 -0.003 -0.004 -0.023
H21 0.011 -0.016 0.010
H22 0.000 0.014 0.013
H23 0.008 -0.003 0.023

# CCCC(OC)(OC)c1ccc(Cl)cc1

Positions:
C1 1.577 -2.301 -2.310
C2 0.620 -1.319 -1.648
C3 1.338 -0.457 -0.619
C4 0.480 0.625 0.036
O5 1.190 1.315 1.041
C6 2.416 1.897 0.629
O7 0.105 1.498 -1.005
C8 -0.557 2.679 -0.576
C9 -0.730 0.024 0.732
C10 -1.924 -0.155 0.036
C11 -3.019 -0.759 0.643
C12 -2.909 -1.192 1.957
Cl13 -4.267 -1.950 2.721
C14 -1.728 -1.028 2.668
C15 -0.642 -0.418 2.049
H16 2.027 -2.964 -1.570
H17 1.062 -2.920 -3.044
H18 2.319 -1.819 -2.781
H19 0.168 -0.673 -2.402
H20 -0.192 -1.867 -1.170
H21 2.181 0.036 -1.105
H22 1.737 -1.085 0.182
H23 2.667 2.642 1.380
H24 2.319 2.381 -0.343
H25 3.216 1.157 0.583
H26 0.130 3.353 -0.066
H27 -0.935 3.157 -1.475
H28 -1.388 2.455 0.093
H29 -1.997 0.184 -0.987
H30 -3.946 -0.894 0.106
H31 -1.663 -1.371 3.690
H32 0.277 -0.275 2.597

Forces:
C1 -2.584 -1.718 1.626
C2 -0.067 -0.045 0.031
C3 0.012 -0.003 -0.016
C4 -0.009 0.011 -0.006
O5 0.012 -0.001 0.016
C6 0.008 0.003 -0.007
O7 -0.011 0.003 -0.008
C8 0.013 -0.010 -0.001
C9 0.010 0.008 -0.030
C10 -0.005 -0.006 0.024
C11 -0.011 0.005 -0.028
C12 0.021 -0.001 0.016
Cl13 0.002 0.004 0.001
C14 -0.003 -0.010 -0.005
C15 -0.022 -0.012 0.030
H16 -0.056 -0.035 0.029
H17 -0.046 -0.034 0.052
H18 2.743 1.811 -1.739
H19 0.007 0.000 -0.001
H20 -0.011 0.012 0.002
H21 0.004 0.010 0.003
H22 0.003 -0.005 0.009
H23 -0.007 -0.008 -0.004
H24 -0.003 0.002 0.007
H25 0.001 -0.002 0.002
H26 0.003 0.004 0.005
H27 0.000 0.006 -0.009
H28 -0.009 -0.002 0.005
H29 -0.003 0.000 -0.011
H30 0.008 0.000 0.010
H31 -0.005 0.007 -0.007
H32 0.007 0.005 0.006

# C=C[C@H](CC#N)S/C=C\c1ccc(OC)cc1

Positions:
C1 -1.031 -0.898 3.146
C2 -1.500 -1.771 2.255
C3 -1.245 -1.639 0.792
C4 -2.542 -1.713 -0.022
C5 -2.330 -1.329 -1.418
N6 -2.152 -0.983 -2.507
S7 -0.167 -2.993 0.198
C8 1.376 -2.576 0.934
C9 2.025 -1.399 0.904
C10 1.669 -0.157 0.209
C11 1.037 -0.140 -1.034
C12 0.694 1.055 -1.658
C13 0.986 2.266 -1.035
O14 0.673 3.484 -1.542
C15 0.003 3.503 -2.791
C16 1.644 2.269 0.198
C17 1.986 1.073 0.801
H18 -1.212 -1.023 4.204
H19 -0.447 -0.042 2.831
H20 -2.069 -2.637 2.575
H21 -0.751 -0.692 0.587
H22 -2.965 -2.717 0.014
H23 -3.273 -1.030 0.411
H24 1.950 -3.639 1.654
H25 2.927 -1.351 1.505
H26 0.791 -1.072 -1.525
H27 0.188 1.017 -2.611
H28 -0.170 4.549 -3.019
H29 0.617 3.055 -3.573
H30 -0.951 2.978 -2.734
H31 1.873 3.218 0.662
H32 2.497 1.086 1.755

Forces:
C1 -0.004 -0.020 -0.042
C2 0.009 0.031 0.040
C3 -0.008 0.008 0.041
C4 0.031 0.016 -0.019
C5 -0.012 0.005 -0.003
N6 0.005 -0.003 0.004
S7 0.194 -0.085 0.100
C8 1.524 -3.172 2.048
C9 0.175 -0.302 0.246
C10 -0.058 -0.054 -0.072
C11 -0.020 -0.006 -0.041
C12 -0.017 -0.005 -0.012
C13 -0.005 -0.016 -0.002
O14 0.006 0.007 -0.011
C15 -0.007 0.010 0.019
C16 0.001 0.009 0.014
C17 0.021 0.028 0.032
H18 -0.002 0.002 0.006
H19 -0.004 -0.004 0.010
H20 -0.001 -0.012 -0.005
H21 0.000 0.021 -0.006
H22 -0.009 -0.022 0.000
H23 0.007 -0.007 0.007
H24 -1.840 3.546 -2.359
H25 -0.016 0.025 -0.003
H26 0.010 0.027 0.015
H27 0.009 0.001 0.021
H28 0.000 -0.001 -0.004
H29 0.007 -0.005 -0.010
H30 0.001 0.000 -0.001
H31 0.002 -0.014 -0.009
H32 -0.002 -0.004 -0.005